## Reaction enthalpies from bond strengths, calculated (gas phase, 298.15 K, bond dissociation enthalpies in kJ/mol, from a machine-learned potential, ±2 kJ/mol)

CN(C)CNc1cccc(CN)c1 + Br (hydrogen bromide) → NCBr + CN(C)CNc1ccccc1; broken C-C in CN(C)CNc1cccc(CN)c1 396.2, Br-H in Br (hydrogen bromide) 364.7; formed C-Br in NCBr 285.1, C-H in CN(C)CNc1ccccc1 467.6; ΔH 760.9 - 752.7 = 8.2 kJ/mol

c1ccc(COC23CNCCC2CCSC3)cc1 + Cl (hydrogen chloride) → Clc1ccccc1COC12CNCCC1CCSC2 + [H][H] (hydrogen); broken C-H in c1ccc(COC23CNCCC2CCSC3)cc1 471.2, Cl-H in Cl (hydrogen chloride) 431.1; formed C-Cl in Clc1ccccc1COC12CNCCC1CCSC2 389.6, H-H in [H][H] (hydrogen) 435.4; ΔH 902.3 - 825.0 = 77.3 kJ/mol

O=C(CO)C(O)c1ccccc1 + ClCl (chlorine) → O=C(Cl)CO + OC(Cl)c1ccccc1; broken C-C in O=C(CO)C(O)c1ccccc1 300.9, Cl-Cl in ClCl (chlorine) 242.0; formed C-Cl in O=C(Cl)CO 354.9, C-Cl in OC(Cl)c1ccccc1 297.5; ΔH 542.9 - 652.4 = -109.5 kJ/mol